Electron affinities of radicals, calculated (gas phase, 298.15 K, from a machine-learned potential, ±2 kJ/mol):

| radical | anion | electron affinity (kJ/mol) |
| --- | --- | --- |
| COC(=O)C1CCCC(c2ccccc2)[N]1 | COC(=O)C1CCCC(c2ccccc2)[N-]1 | 144.2 |
| COC(=O)C1CCCC[N]1 | COC(=O)C1CCCC[N-]1 | 117.3 |
| COC1CCCC(C(C)(C)C)[N]1 | COC1CCCC(C(C)(C)C)[N-]1 | 124.4 |
| [CH2]C(=O)C1CCCC(OC)N1 | [CH2-]C(=O)C1CCCC(OC)N1 | 210.5 |
| COC1CCCC(C(C)=O)[N]1 | COC1CCCC(C(C)=O)[N-]1 | 156.1 |